Conformers of CC(=O)N[C@@H]1C[C@@H]2CS[C@H]3OCCCC[C@@]23C1, calculated (gas phase, atoms numbered as in the SMILES, hydrogens last, ±0.1 kcal/mol)

conformer: shape, energy above the lowest (kcal/mol)
1: C1-C2-N4-C5 -176°; C2-N4-C5-C6 -75°, 0.00
2: C1-C2-N4-C5 -176°; C2-N4-C5-C6 -162°, 0.73
3: C1-C2-N4-C5 -175°; C2-N4-C5-C6 -154°, 0.73
4: C1-C2-N4-C5 -177°; C2-N4-C5-C6 -166°, 0.88
5: C1-C2-N4-C5 179°; C2-N4-C5-C6 61°, 1.17